# Computed reaction energies (gas phase, 298.15 K, machine-learned potential, ±2 kJ/mol)

reaction: ΔH (kJ/mol)
- CC(=O)CC(O)CO = CC(=O)CC=CO + O: 34.9
- CC(=O)CC(O)CO + CN = CN=C(C)CC(O)CO + O: -6.1
- CC(=O)CC(O)CO = CC(=O)CC(=O)CO + [H][H]: 76.2
- CC(=O)CC(O)CO + C#N = CC(O)(C#N)CC(O)CO: -35.2
- CC(=O)NCC(C)CO = CC(=O)NCC(C)C=O + [H][H]: 82.1
- CC(=O)NCC(C)CO = C=C(C)CNC(C)=O + O: 47.9
- CC(=O)NCC(C)CO + ClCl = CC(=O)NCC(CO)CCl + Cl: -117.2
- CC(=O)NCC(C)CO + C = CC + CC(CO)CNC=O: 50.9
- CC(=O)NCC(N)CO + ClCl = CC(=O)NCC(N)(Cl)CO + Cl: -152.7
- CC(=O)NCC(N)CO = CC(=O)NCC(N)C=O + [H][H]: 79.9
- CC(=O)NCC(N)CO + O = CC(=O)O + NCC(N)CO: 27.8
- CC(=O)NCC(N)CO = C=C(N)CNC(C)=O + O: 20.2
- CC(=O)OCC(C)CO + O = CC(=O)O + CC(CO)CO: 24.9
- CC(=O)OCC(C)CO + C = CCCOC(C)=O + CCO: 29.6
- CC(=O)OCC(C)CO = CC(=O)OCC(C)C=O + [H][H]: 86.0
- CC(=O)OCC(C)CO = C=C(C)COC(C)=O + O: 44.2
- CC(=O)OCCCO + ClCl = O=C(CCl)OCCCO + Cl: -83.6
- CC(=O)OCCCO + ClCl = CC(=O)OC(Cl)CCO + Cl: -118.1
- CC(=O)OCCCO + C = CCCOC(C)=O + CO: 35.5
- CC(=O)OCCCO = C=CCOC(C)=O + O: 53.2
- CC(Br)CO = C=CCO + Br: 89.8
- CC(Br)CO + Cl = CC(Cl)CO + Br: 7.8
- CC(Br)CO + C = CC + OCCBr: 24.8
- CC(Br)CO = C=C(C)Br + O: 43.5
- CC(C#N)CO + ClCl = CC(Cl)(C#N)CO + Cl: -111.5
- CC(C#N)CO = CC(C#N)C=O + [H][H]: 85.9
- CC(C#N)CO + C = CC(C)C#N + CO: 24.2
- CC(C#N)CO + ClCl = N#CC(CO)CCl + Cl: -111.4
- CC(C)CC(S)CO + C = CC + CCCC(S)CO: 18.0
- CC(C)CC(S)CO + ClCl = CC(C)CC(S)C(O)Cl + Cl: -137.4
- CC(C)CC(S)CO = C=C(S)CC(C)C + O: 30.6
- CC(C)CC(S)CO + C = CC(C)CC(C)S + CO: 29.3
- CC(C=O)CO + CO = COC(O)C(C)CO: -51.9
- CC(C=O)CO = C=C(C)C=O + O: 20.6
- CC(C=O)CO + [H][H] = CC(CO)CO: -70.7
- CC(C=O)CO + O = CC(CO)C(O)O: -33.4
- CC(CO)B(O)O = CC(C=O)B(O)O + [H][H]: 64.0
- CC(CO)B(O)O + C = CC(C)B(O)O + CO: 40.3
- CC(CO)B(O)O + ClCl = CC(Cl)(CO)B(O)O + Cl: -140.0
- CC(CO)B(O)O + ClCl = OCC(CCl)B(O)O + Cl: -121.4
- CC(CO)C(F)(F)F = CC(C=O)C(F)(F)F + [H][H]: 81.9
- CC(CO)C(F)(F)F + C = CC(C)CO + FC(F)F: 38.5
- CC(CO)C(F)(F)F + ClCl = CC(Cl)(CO)C(F)(F)F + Cl: -117.7
- CC(CO)C(F)(F)F = C=C(C)C(F)(F)F + O: 38.5
- CC(CO)C(F)F = C=C(C)C(F)F + O: 35.9
- CC(CO)C(F)F + C = CC(C)C(F)F + CO: 23.2
- CC(CO)C(F)F + C = CCC(F)F + CCO: 16.0
- CC(CO)C(F)F = CC(C=O)C(F)F + [H][H]: 81.7